# Computed enthalpies of homolysis of O=C(O)CC=CC(=O)CC1CC1 (isolated molecules, 298.15 K, ±0.5 kcal/mol)

bond: radicals formed; enthalpy of homolysis (kcal/mol)
- O-H: [O]C(=O)CC=CC(=O)CC1CC1 + [H] (hydrogen atom); 110.6
- C-O: O=[C]CC=CC(=O)CC1CC1 + [OH] (hydroxyl radical); 109.6
- C-H: O=C(O)CC=[C]C(=O)CC1CC1 + [H] (hydrogen atom); 109.5
- C-H: O=C(O)CC=CC(=O)CC1[CH]C1 + [H] (hydrogen atom); 109.0
- C-H: O=C(O)C[C]=CC(=O)CC1CC1 + [H] (hydrogen atom); 107.6
- C-H: O=C(O)CC=CC(=O)C[C]1CC1 + [H] (hydrogen atom); 106.4
- C-C: [CH2]C(=O)O + [CH]=CC(=O)CC1CC1; 96.7
- C-C: [CH]=CCC(=O)O + O=[C]CC1CC1; 96.3
- C-C: [CH2]C(=O)C=CCC(=O)O + [CH]1CC1; 92.6
- C-H: O=C([CH]C1CC1)C=CCC(=O)O + [H] (hydrogen atom); 86.0
- C-H: O=C(O)[CH]C=CC(=O)CC1CC1 + [H] (hydrogen atom); 81.3
- C-C: O=[C]C=CCC(=O)O + [CH2]C1CC1; 80.8
- C-C: O=[C]O + [CH2]C=CC(=O)CC1CC1; 74.8